# Calculated bonds broken and formed (isolated molecules, 298.15 K, bond dissociation enthalpies in kJ/mol, from a machine-learned potential, ±3 kJ/mol)

CC(=O)C=CCCc1ccccc1 + chloromethane, CCl -> CCCc1ccccc1 + CC(=O)C=CCl: ΔH 7.3 kJ/mol
  broken: C-C in CC(=O)C=CCCc1ccccc1 427.4, C-Cl in chloromethane, CCl 349.7
  formed: C-C in CCCc1ccccc1 376.6, C-Cl in CC(=O)C=CCl 393.2